## Bonds broken and formed (calculated, gas phase, 298.15 K, bond dissociation enthalpies in kJ/mol, machine-learned potential, ±3 kJ/mol)

NC(C(=O)NCC(F)(F)F)C(F)(F)F + Cl (hydrogen chloride) -> NC(Cl)(C(=O)NCC(F)(F)F)C(F)(F)F + [H][H] (hydrogen); broken C-H in NC(C(=O)NCC(F)(F)F)C(F)(F)F 370, Cl-H in Cl (hydrogen chloride) 431; formed C-Cl in NC(Cl)(C(=O)NCC(F)(F)F)C(F)(F)F 299, H-H in [H][H] (hydrogen) 435; ΔH 801 - 734 = 67 kJ/mol

C#Cc1cccc(C=O)c1Cl + ClCl (chlorine) -> O=Cc1cccc(Cl)c1Cl + C#CCl (chloroacetylene); broken C-C in C#Cc1cccc(C=O)c1Cl 586, Cl-Cl in ClCl (chlorine) 242; formed C-Cl in O=Cc1cccc(Cl)c1Cl 402, C-Cl in C#CCl (chloroacetylene) 459; ΔH 828 - 861 = -33 kJ/mol

COC(=O)C1=CC(c2ccc(Cl)cc2)C1 + Cl (hydrogen chloride) -> ClCl (chlorine) + COC(=O)C1=CC(c2ccccc2)C1; broken Cl-C in COC(=O)C1=CC(c2ccc(Cl)cc2)C1 407, Cl-H in Cl (hydrogen chloride) 431; formed Cl-Cl in ClCl (chlorine) 242, C-H in COC(=O)C1=CC(c2ccccc2)C1 472; ΔH 838 - 714 = 124 kJ/mol